Isomers (computed, gas phase, 298.15 K, ±1.1 kJ/mol):

**C10H9ClO3**

| isomer | relative enthalpy (kJ/mol) |
| --- | --- |
| CC(=O)O[C@@H]1O[C@H]1c1ccc(Cl)cc1 | 0 |
| CC(=O)O[C@@H]1O[C@@H]1c1ccc(Cl)cc1 | 1 |

**C11H19FO3S2**

| isomer | relative enthalpy (kJ/mol) |
| --- | --- |
| CCS(=O)(=O)[C@@H]1C[C@@H](C(C)=O)C[C@@](F)(SC)C1 | 0 |
| CCS(=O)(=O)[C@@H]1C[C@@H](C(C)=O)C[C@](F)(SC)C1 | 4 |
| CCS(=O)(=O)[C@@H]1C[C@H](C(C)=O)C[C@](F)(SC)C1 | 4 |
| CCS(=O)(=O)[C@@H]1C[C@H](C(C)=O)C[C@@](F)(SC)C1 | 5 |